Computed electron affinities of radicals (gas phase, 298.15 K, ±0.5 kcal/mol):

| radical | anion | electron affinity (kcal/mol) |
| --- | --- | --- |
| CCC1C[N]CN(C)C1 | CCC1C[N-]CN(C)C1 | 24.2 |
| CCC1CO[C]1C(C)=O | CCC1CO[C-]1C(C)=O | 27.6 |
| [CH2]C(=O)C1OCC1CC | [CH2-]C(=O)C1OCC1CC | 47.2 |
| CCC1COCCC1[O] | CCC1COCCC1[O-] | 51.1 |
| CCC1[N]CCCO1 | CCC1[N-]CCCO1 | 30.1 |